A distorted molecule: computed positions (Å) and forces (eV/Å, ±0.009); atoms in the order of the SMILES, hydrogens last

NCOCC1CC1

Energy above the relaxed shape: 0.890 eV

atom  x (Å)   y (Å)   z (Å)   Fx (eV/Å)  Fy (eV/Å)  Fz (eV/Å)
N1    -0.927  2.780   -1.724  -3.288     -2.923     0.245
C2    -1.229  1.645   -0.838  -3.419     0.842      -2.229
O3    -0.203  0.786   -0.677  2.659      1.247      -1.966
C4    -0.517  -0.292  0.011   0.532      -3.832     2.725
C5    0.661   -1.278  0.130   -0.729     1.234      0.774
C6    0.721   -2.211  1.302   1.725      0.375      -0.943
C7    1.719   -1.052  1.128   -1.335     1.190      2.215
H8    -0.298  3.265   -1.237  3.280      2.789      1.639
H9    -0.564  2.455   -2.589  0.414      -0.244     -0.555
H10   -1.606  1.987   0.136   0.136      0.285      -0.172
H11   -2.094  1.094   -1.351  0.845      0.527      0.772
H12   -1.326  -0.921  -0.353  -0.575     0.339      -0.718
H13   -0.810  -0.025  1.024   -0.154     0.064      0.536
H14   1.039   -1.586  -0.779  0.352      -0.966     -1.889
H15   -0.015  -2.151  2.049   -0.747     0.250      0.794
H16   1.188   -3.173  1.203   -0.251     -0.315     -0.322
H17   2.764   -1.190  1.014   0.530      -0.581     -0.603
H18   1.534   -0.214  1.813   0.026      -0.284     -0.303